Isomers, computed (gas phase, 298.15 K)

C16H24N2O (±3 kJ/mol):

isomer: ΔH relative to the lowest isomer listed (kJ/mol)
C[C@@H]1C[C@@H](C(=O)Nc2ccccc2)CCCC[C@H]1N: 0
CC(=O)c1cc(N[C@@H]2CCCNC2)ccc1C(C)C: 44

C6H11N (±0.7 kJ/mol):

C=C(C)[C@@H]1N[C@@H]1C: 0
C=C(C)[C@@H]1N[C@H]1C: 1

C13H19N5O5Si (±4 kJ/mol):

COc1cc(NOC(=O)O)c2c(c1)nc(NN)n2[Si](C)(C)CC=O: 0
C[Si](C)(C)O/N=C/c1nncc([N+](=O)[O-])c1C(=O)[C@@H]1CCOCN1: 351

C17H20N4 (±1.3 kJ/mol):

Cc1ncccc1/C=C/[C@@H]1C[C@@H](N(C)C)c2ncncc21: 0
Cc1ncccc1/C=C/[C@@H]1C[C@H](N(C)C)c2ncncc21: 1
Cc1ncccc1/C=C\[C@@H]1C[C@@H](N(C)C)c2ncncc21: 4
Cc1ncccc1/C=C\[C@@H]1C[C@H](N(C)C)c2ncncc21: 5

C8H11N5O4S (±1.2 kJ/mol):

CO[C@@]1(C(=O)O)NCSC[C@@H]1/N=N/c1ncon1: 0
CO[C@@]1(C(=O)O)NCSC[C@H]1/N=N/c1ncon1: 4

C7H15BrN2O2S2 (±1 kJ/mol):

CN(C)[C@@]1(C[C@@H](O)Br)CO[C@](N)(S)S1: 0
CN(C)[C@@]1(C[C@@H](O)Br)CO[C@@](N)(S)S1: 4
CN(C)[C@@]1(C[C@H](O)Br)CO[C@@](N)(S)S1: 5
CN(C)[C@@]1(C[C@H](O)Br)CO[C@](N)(S)S1: 11

C18H22N2O3 (±1.4 kJ/mol):

C=C[C@@H]1CCC[C@@H](OCc2nc(NO)cc3ccccc23)CO1: 0
C=C[C@@H]1CCC[C@H](OCc2nc(NO)cc3ccccc23)CO1: 2

C4H8BrNS (±1.4 kJ/mol):

Br[C@@H]1NCCCS1: 0
CN(C)C(=S)CBr: 32
SN1CC[C@@H](Br)C1: 56
CSC/C=N/CBr: 60
CSC/N=C/CBr: 66
CN(/C=C/S)CBr: 70
S[C@@H]1CCN(Br)C1: 101